Bonds broken and formed (calculated, isolated molecules, 298.15 K, bond dissociation enthalpies in kJ/mol, ±2 kJ/mol)

O=[N+]([O-])c1ccncc1Br + Cl (hydrogen chloride) → Clc1ccncc1Br + O=[NH+][O-]: ΔH 11 kJ/mol
  broken: C-N in O=[N+]([O-])c1ccncc1Br 274, Cl-H in Cl (hydrogen chloride) 431
  formed: C-Cl in Clc1ccncc1Br 400, N-H in O=[NH+][O-] 294

O=[N+]([O-])c1ccncc1C1CC1 + Br (hydrogen bromide) → O=[N+]([O-])c1ccncc1Br + C1CC1 (cyclopropane): ΔH 59 kJ/mol
  broken: C-C in O=[N+]([O-])c1ccncc1C1CC1 477, Br-H in Br (hydrogen bromide) 365
  formed: C-Br in O=[N+]([O-])c1ccncc1Br 328, C-H in C1CC1 (cyclopropane) 455

O=[N+]([O-])c1ccncc1S + S (hydrogen sulfide) → Sc1ccncc1S + O=[NH+][O-]: ΔH 0 kJ/mol
  broken: C-N in O=[N+]([O-])c1ccncc1S 286, S-H in S (hydrogen sulfide) 380
  formed: C-S in Sc1ccncc1S 372, N-H in O=[NH+][O-] 294

O=[N+]([O-])c1ccncc1[N+](=O)[O-] + CCl (chloromethane) → C[N+](=O)[O-] (nitromethane) + O=[N+]([O-])c1ccncc1Cl: ΔH -24 kJ/mol
  broken: N-C in O=[N+]([O-])c1ccncc1[N+](=O)[O-] 268, C-Cl in CCl (chloromethane) 350
  formed: N-C in C[N+](=O)[O-] (nitromethane) 253, C-Cl in O=[N+]([O-])c1ccncc1Cl 389